Conformers of C#CCC(=O)/C=C/[C@H](O)c1ccc([N+](=O)[O-])cc1, calculated (isolated molecules, atoms numbered as in the SMILES, hydrogens last, ±0.4 kJ/mol):

conformer,shape,energy above the lowest (kJ/mol)
1,C2-C3-C4-O5 -118°; C3-C4-C6-C7 4°; C6-C7-C8-O9 -122°; C7-C8-O9-H25 60°; C7-C8-C10-C11 -60°,0.0
2,C2-C3-C4-O5 -130°; C3-C4-C6-C7 -179°; C6-C7-C8-O9 4°; C7-C8-O9-H25 -177°; C7-C8-C10-C11 -110°,0.0
3,C2-C3-C4-O5 -132°; C3-C4-C6-C7 179°; C6-C7-C8-O9 3°; C7-C8-O9-H25 -176°; C7-C8-C10-C11 68°,0.1
4,C2-C3-C4-O5 135°; C3-C4-C6-C7 178°; C6-C7-C8-O9 -125°; C7-C8-O9-H25 56°; C7-C8-C10-C11 114°,1.6
5,C2-C3-C4-O5 -137°; C3-C4-C6-C7 176°; C6-C7-C8-O9 -123°; C7-C8-O9-H25 54°; C7-C8-C10-C11 -73°,1.9